**Calculated bonds broken and formed (gas phase, 298.15 K, bond dissociation enthalpies in kJ/mol, machine-learned potential, ±2 kJ/mol)**

CC(=O)OCNC(=O)COC(C)=O + [H][H] → CC(=O)OCC=O + CC(=O)OCN; broken C-N in CC(=O)OCNC(=O)COC(C)=O 418.4, H-H in [H][H] 435.4; formed C-H in CC(=O)OCC=O 374.7, N-H in CC(=O)OCN 432.5; ΔH 853.8 - 807.2 = 46.6 kJ/mol